## Reaction enthalpies from bond strengths, computed (gas phase, 298.15 K, bond dissociation enthalpies in kJ/mol, ±2 kJ/mol)

CC(=O)Nc1cnc(Br)cn1 + ammonia (N) -> CC(=O)Nc1cnc(N)cn1 + hydrogen bromide (Br); broken C-Br in CC(=O)Nc1cnc(Br)cn1 326.0, N-H in ammonia (N) 448.6; formed C-N in CC(=O)Nc1cnc(N)cn1 438.4, Br-H in hydrogen bromide (Br) 364.7; ΔH 774.6 - 803.1 = -28.5 kJ/mol